Conformers of COC(=O)c1cnccc1C(C)C (calculated, gas phase, atoms numbered as in the SMILES, hydrogens last, machine-learned potential, ±0.4 kJ/mol)

conformer  shape                                                   ΔE (kJ/mol)
1          C1-O2-C3-O4 2°; O2-C3-C5-C6 26°; C9-C10-C11-C12 87°     0.0
2          C1-O2-C3-O4 -1°; O2-C3-C5-C6 -26°; C9-C10-C11-C12 106°  1.5
3          C1-O2-C3-O4 1°; O2-C3-C5-C6 -144°; C9-C10-C11-C12 81°   5.3
4          C1-O2-C3-O4 2°; O2-C3-C5-C6 39°; C9-C10-C11-C12 -131°   9.5